Computed geometry (gas phase, Å, at the energy minimum)

18
C7H9NO
H -0.5550 0.2755 -1.2763
H 0.5546 -0.7855 1.3888
C -0.4584 -0.5200 -0.5503
H 1.3786 -1.2120 -1.5631
C 1.0336 2.1431 0.2216
C -1.7558 -1.0940 -0.0356
H -2.3654 -1.4829 -0.8513
H 1.6121 2.9864 0.5737
C 0.7311 -1.4193 -0.7247
H 0.6255 -2.4612 -0.4602
H -0.0428 2.2624 0.2186
N -3.1064 0.7506 1.2468
H -1.5592 -1.9210 0.6476
C -2.5300 -0.0787 0.6840
C 1.5862 0.7932 0.3066
O 1.5701 1.4913 -0.9382
H 2.5797 0.6743 0.7255
C 0.7015 -0.4022 0.3864
SMILES: N#CC[C@@H]1C[C@H]1[C@@H]1CO1

18
C7H9NO
H 1.7057 -1.0550 -2.0745
N 0.9971 -3.4526 -0.1813
C -2.1106 1.6709 0.7555
H -0.9063 -1.1240 -0.2703
H 0.5247 0.8361 1.6432
H -3.0426 2.1810 0.5526
H -1.8340 1.0361 -1.3193
C 1.7924 -1.0917 -0.9880
H 1.2794 1.0073 -0.6754
C 0.9819 0.0186 -0.3537
C 1.3639 -2.4192 -0.5472
C 0.5019 -0.0755 1.0655
C -1.3977 0.9964 -0.3269
O -0.9558 2.2676 0.1520
H 0.6940 -0.9903 1.6068
H -1.9606 1.3227 1.7694
H 2.8486 -0.9798 -0.7408
C -0.4818 -0.1484 -0.0675
SMILES: N#CC[C@@H]1C[C@H]1[C@H]1CO1

21
C6H11FO3
H 2.0834 -0.3423 -0.0356
C 0.7731 1.9003 0.8564
H -0.7075 -3.1945 -2.4664
H 1.2112 -2.1191 -1.4663
C -1.3360 -2.5881 -1.8069
H 1.7913 1.8205 1.2302
O -0.7088 -1.3670 -1.4913
F 0.1613 -0.2046 1.7064
H 0.7793 2.5072 -0.0511
O 0.4030 3.1740 2.8660
H 0.3553 -2.1659 0.0855
C -0.0398 2.6282 1.8919
C 1.0875 -0.2174 -0.4647
C 0.2189 0.5328 0.5190
H -2.2661 -2.3543 -2.3159
C 0.5154 -1.5712 -0.8202
H 1.1831 0.3780 -1.3744
H -1.5534 -3.1640 -0.9027
O -1.3545 2.6287 1.5891
H -1.7946 3.1114 2.2994
H -0.8023 0.6073 0.1515
SMILES: COCC[C@@H](F)CC(=O)O

24
C8H13ClO2
C -2.8418 -0.6606 -0.2007
H 4.2871 2.2651 0.1955
H -3.1701 -2.6609 0.6279
H 3.4912 2.8899 -1.2581
Cl -0.5863 0.8941 -2.0332
C -0.3932 0.2628 -0.3575
C 1.0599 -0.1019 -0.1315
H -3.0709 0.3609 0.1044
H 4.8261 1.7122 -1.4157
C -1.4923 -1.4240 1.2938
H -1.0406 -1.7194 -0.8276
H -0.6693 1.0920 0.2919
H 1.1487 -0.5608 0.8571
H -0.8964 -2.2784 1.6067
H 1.3997 -0.8193 -0.8749
C -2.9879 -1.6468 0.9794
O 1.6781 2.1516 0.4212
H -1.3584 -0.6113 2.0095
H -3.7075 -1.4047 1.7570
C 3.9779 2.0239 -0.8181
C 1.9456 1.1171 -0.1343
H -3.3620 -0.8808 -1.1286
C -1.3199 -0.9056 -0.1554
O 3.0822 0.9052 -0.8088
SMILES: COC(=O)C[C@@H](Cl)C1CCC1

19
C10H8S
C 1.6968 -0.1458 -1.6086
H -2.6019 1.3693 2.0873
H 0.5659 -1.2797 3.2145
C 0.3257 -0.0056 -1.2335
C -1.2786 0.7662 0.5160
H 2.5073 -0.2270 -0.9007
C -0.1560 0.0150 0.1572
S 0.3999 0.0453 -3.7959
C 0.5017 -0.7180 1.1484
H 2.8073 -0.2009 -3.5042
C 1.8812 -0.1313 -2.9601
C -1.0747 0.0420 2.8054
C 0.0468 -0.7040 2.4612
H -1.4279 0.0546 3.8266
C -1.7361 0.7770 1.8272
H -1.5569 0.1913 -2.3559
H -1.7802 1.3621 -0.2342
C -0.4835 0.1063 -2.3359
H 1.3632 -1.3165 0.8855
SMILES: c1ccc(-c2ccsc2)cc1

13
C2H7BO3
B -1.2693 0.3943 -0.5330
O -0.4111 0.7321 0.4640
H -1.5286 -0.3301 -2.3061
C 0.9885 0.4938 0.3177
H 1.2794 0.6436 -0.7214
C 1.3499 -0.8999 0.7779
O -0.8114 -0.1617 -1.6945
H 1.0294 -1.0551 1.8064
H 1.4871 1.2441 0.9281
H -2.8050 1.0129 0.4703
O -2.6105 0.6153 -0.3788
H 0.8729 -1.6454 0.1443
H 2.4287 -1.0439 0.7251
SMILES: CCOB(O)O